Bonds broken and formed, computed (gas phase, 298.15 K, bond dissociation enthalpies in kcal/mol, ±0.6 kcal/mol)

COC(=O)c1ccc2c(Br)c[nH]c2c1 + [H][H] (hydrogen) → C (methane) + O=C(O)c1ccc2c(Br)c[nH]c2c1: ΔH -22.6 kcal/mol
  broken: C-O in COC(=O)c1ccc2c(Br)c[nH]c2c1 87.3, H-H in [H][H] (hydrogen) 104.1
  formed: C-H in C (methane) 104.7, O-H in O=C(O)c1ccc2c(Br)c[nH]c2c1 109.3

COC(=O)c1ccc2c(C(C)(C)C)c[nH]c2c1 + O (water) → CO (methanol) + COC(=O)c1ccc2c(C(C)C)c[nH]c2c1: ΔH 17.1 kcal/mol
  broken: C-C in COC(=O)c1ccc2c(C(C)(C)C)c[nH]c2c1 77.3, O-H in O (water) 118.6
  formed: C-O in CO (methanol) 91.8, C-H in COC(=O)c1ccc2c(C(C)C)c[nH]c2c1 87.0